A distorted molecule, calculated positions (Å), displacements from the relaxed shape (Å), forces (eV/Å, ±0.009) and work on the way back, half of force times distance (eV). Atoms in the order of the SMILES, hydrogens last

**C=C/C=C/C=C\C=C/c1ccncc1**

{"atoms": ["C", "C", "C", "C", "C", "C", "C", "C", "C", "C", "C", "N", "C", "C", "H", "H", "H", "H", "H", "H", "H", "H", "H", "H", "H", "H", "H"],
 "positions": [[5.935, -1.73, -0.109], [4.611, -1.8, -0.022], [3.731, -0.661, -0.02], [2.402, -0.763, 0.076], [1.539, 0.433, 0.114], [0.216, 0.425, 0.201], [-0.63, -0.76, 0.334], [-1.973, -0.765, 0.406], [-2.877, 0.322, 0.087], [-2.653, 1.292, -0.881], [-3.566, 2.3, -1.111], [-4.727, 2.441, -0.454], [-4.966, 1.438, 0.411], [-4.096, 0.428, 0.75], [6.563, -2.631, -0.121], [6.457, -0.794, -0.228], [4.193, -2.773, 0.055], [4.21, 0.316, -0.107], [1.945, -1.722, 0.141], [2.067, 1.386, 0.008], [-0.304, 1.392, 0.227], [-0.109, -1.669, 0.602], [-2.478, -1.714, 0.573], [-1.757, 1.275, -1.515], [-3.391, 3.076, -1.87], [-5.921, 1.576, 0.994], [-4.374, -0.306, 1.502]],
 "displacements": [[-0.016, 0.011, 0.015], [-0.006, 0.02, 0.004], [-0.015, 0.004, -0.009], [-0.001, -0.019, -0.016], [-0.01, 0.013, 0.007], [0.016, -0.004, -0.003], [0.002, -0.016, -0.035], [0.007, 0.014, 0.062], [0.017, -0.011, 0.032], [-0.011, -0.017, 0.032], [0.009, -0.017, 0.009], [-0.002, 0.018, -0.004], [0.006, -0.038, -0.049], [0.013, 0.002, 0.012], [-0.005, -0.005, 0.011], [0.008, -0.011, -0.028], [0.051, 0.018, 0.007], [-0.004, 0.005, -0.018], [-0.004, 0.003, -0.019], [0.012, 0.01, -0.019], [-0.006, 0.002, 0.036], [0.021, 0.009, 0.015], [-0.015, 0.003, -0.017], [-0.009, 0.005, 0.003], [-0.001, -0.001, -0.002], [-0.01, 0.013, 0.002], [-0.001, 0.003, 0.016]],
 "forces": [[1.093, -0.382, -0.245], [0.131, 0.185, -0.015], [0.609, 0.155, -0.098], [-0.737, 1.505, 0.074], [1.899, -0.634, -0.401], [-1.914, 0.46, 0.105], [0.553, 0.413, 0.735], [0.092, -0.652, -0.689], [-0.359, 0.491, 0.116], [1.145, 0.079, -0.893], [-0.574, 1.036, -0.396], [0.418, -1.045, -0.032], [-1.767, 1.463, 1.302], [-0.083, -0.628, 0.021], [-0.411, 0.433, 0.062], [0.003, 0.195, 0.074], [-0.598, -0.656, 0.1], [-0.202, -0.136, 0.066], [-0.204, -0.599, 0.044], [-0.224, -0.271, 0.173], [0.256, -0.429, -0.088], [-0.114, -0.173, -0.218], [0.17, 0.081, 0.272], [-0.377, -0.114, 0.397], [0.161, -0.491, 0.361], [1.04, -0.443, -0.744], [-0.002, 0.161, -0.082]],
 "work": [[0.013], [-0.001], [0.004], [0.015], [0.015], [0.016], [0.016], [0.026], [0.004], [0.021], [0.013], [0.01], [0.065], [0.001], [0.0], [0.002], [0.021], [0.001], [0.001], [0.004], [0.003], [0.004], [0.003], [-0.002], [0.0], [0.009], [0.0]]}

Sum of the work: 0.262 eV. Energy above the relaxed shape: 0.265 eV